Computed enthalpies of isomers of C8H11NO2 (gas phase, 298.15 K, from a machine-learned potential, ±0.2 kcal/mol)

isomer	enthalpy above the lowest of these (kcal/mol)
C#C[C@H]1CCC[C@H]([N+](=O)[O-])C1	0.0
C#C[C@H]1CCC[C@@H]([N+](=O)[O-])C1	0.4